Bonds broken and formed, computed (gas phase, 298.15 K, bond dissociation enthalpies in kcal/mol, ±0.6 kcal/mol)

OC(C=CCl)Oc1ccccc1 + N -> Nc1ccccc1 + OC(O)C=CCl: ΔH -2.2 kcal/mol
  broken: C-O in OC(C=CCl)Oc1ccccc1 101.6, N-H in N 107.2
  formed: C-N in Nc1ccccc1 103.9, O-H in OC(O)C=CCl 107.1